Bonds broken and formed (computed, gas phase, 298.15 K, bond dissociation enthalpies in kcal/mol, from a machine-learned potential, ±0.5 kcal/mol)

N#CCC(=O)CCc1ccccc1 + hydrogen, [H][H] -> CC(=O)CC#N + toluene, Cc1ccccc1
Broken: C-C in N#CCC(=O)CCc1ccccc1 72.0, H-H in hydrogen, [H][H] 104.1
Formed: C-H in CC(=O)CC#N 95.8, C-H in toluene, Cc1ccccc1 89.5
ΔH = 176.1 - 185.3 = -9.2 kcal/mol

CCCCC(C)C(C)(C)C + hydrogen sulfide, S -> methanethiol, CS + CCCC(C)C(C)(C)C
Broken: C-C in CCCCC(C)C(C)(C)C 89.1, S-H in hydrogen sulfide, S 90.9
Formed: C-S in methanethiol, CS 74.4, C-H in CCCC(C)C(C)(C)C 101.0
ΔH = 180.0 - 175.4 = 4.6 kcal/mol